Computed deprotonation enthalpies of CCc1ccc(OC(C)=O)cn1 (isolated molecules, 298.15 K, ±0.5 kcal/mol)

ion formed	atom	deprotonation enthalpy (kcal/mol)
[CH2-]C(=O)Oc1ccc(CC)nc1	C	359.9